Computed bond strengths (gas phase, 298.15 K, ±2 kJ/mol)

OCC1NC2OCCCC2CO1

| bond | radicals formed | bond dissociation enthalpy (kJ/mol) |
| --- | --- | --- |
| C-O | [OH] + [CH2]C1NC2OCCCC2CO1 | 406.5 |
| C-C | [CH2]O + [CH]1NC2OCCCC2CO1 | 354.0 |
| O-H | [O]CC1NC2OCCCC2CO1 + [H] | 450.0 |
| C-H | O[CH]C1NC2OCCCC2CO1 + [H] | 396.9 |
| C-H | OC[C]1NC2OCCCC2CO1 + [H] | 396.7 |
| N-H | OCC1[N]C2OCCCC2CO1 + [H] | 411.3 |
| C-H | OCC1N[C]2OCCCC2CO1 + [H] | 386.5 |
| C-H | OCC1NC2O[CH]CCC2CO1 + [H] | 418.6 |
| C-H | OCC1NC2OC[CH]CC2CO1 + [H] | 427.2 |
| C-H | OCC1NC2OCC[CH]C2CO1 + [H] | 424.4 |
| C-H | OCC1NC2OCCC[C]2CO1 + [H] | 417.1 |
| C-H | OCC1NC2OCCCC2[CH]O1 + [H] | 402.3 |

OCC1NC2SCCC2S1

| bond | radicals formed | bond dissociation enthalpy (kJ/mol) |
| --- | --- | --- |
| C-O | [OH] + [CH2]C1NC2SCCC2S1 | 405.3 |
| C-C | [CH2]O + [CH]1NC2SCCC2S1 | 346.1 |
| O-H | [O]CC1NC2SCCC2S1 + [H] | 451.3 |
| C-H | O[CH]C1NC2SCCC2S1 + [H] | 409.3 |
| C-H | OC[C]1NC2SCCC2S1 + [H] | 385.5 |
| N-H | OCC1[N]C2SCCC2S1 + [H] | 402.8 |
| C-H | OCC1N[C]2SCCC2S1 + [H] | 392.4 |
| C-H | OCC1NC2S[CH]CC2S1 + [H] | 388.7 |
| C-H | OCC1NC2SC[CH]C2S1 + [H] | 422.6 |
| C-H | OCC1NC2SCC[C]2S1 + [H] | 393.9 |

OCC1OC(C(F)(F)F)Cc2onnc21

| bond | radicals formed | bond dissociation enthalpy (kJ/mol) |
| --- | --- | --- |
| C-O | [OH] + [CH2]C1OC(C(F)(F)F)Cc2onnc21 | 403.7 |
| C-C | [CH2]O + FC(F)(F)C1Cc2onnc2[CH]O1 | 329.5 |
| C-C | OCC1O[CH]Cc2onnc21 + F[C](F)F | 398.4 |
| C-F | OCC1OC([C](F)F)Cc2onnc21 + [F] | 531.7 |
| O-H | [O]CC1OC(C(F)(F)F)Cc2onnc21 + [H] | 448.8 |
| C-H | O[CH]C1OC(C(F)(F)F)Cc2onnc21 + [H] | 404.0 |
| C-H | OC[C]1OC(C(F)(F)F)Cc2onnc21 + [H] | 373.9 |
| C-H | OCC1O[C](C(F)(F)F)Cc2onnc21 + [H] | 404.8 |
| C-H | OCC1OC(C(F)(F)F)[CH]c2onnc21 + [H] | 377.6 |